Enthalpies of isomers of C13H22OS (calculated, gas phase, 298.15 K, ±0.011 eV)

| isomer | ΔH relative to the lowest isomer listed (eV) |
| --- | --- |
| CS[C@H]1C[C@H](C(C)=O)C[C@H]2CC[C@H](C)[C@@H]21 | 0.000 |
| CS[C@H]1C[C@H](C(C)=O)C[C@@H]2CC[C@@H](C)[C@@H]21 | 0.001 |
| CS[C@H]1C[C@@H](C(C)=O)C[C@H]2CC[C@H](C)[C@H]21 | 0.047 |
| CS[C@H]1C[C@H](C(C)=O)C[C@H]2CC[C@@H](C)[C@H]21 | 0.160 |